Computed reaction thermochemistry (isolated molecules, 298.15 K, machine-learned potential, ±0.6 kcal/mol):

reaction: type; ΔH (kcal/mol); ΔG (kcal/mol); log10 K
FC1CCC(C(F)(F)F)C(Cl)C1 + Cl → FC1CCC(C(F)(F)F)CC1 + ClCl: reverse of the chlorination of a saturated carbon; 27.1; 26.3; -19.3
CC1CCC(F)CC1 + FC(F)F → FC1CCC(C(F)(F)F)CC1 + C: reverse of the exchange of groups with methane; -9.3; -7.6; 5.5
FC1CCC(C(F)(F)F)CC1Cl + Cl → FC1CCC(C(F)(F)F)CC1 + ClCl: reverse of the chlorination of a saturated carbon; 30.0; 29.3; -21.4
FC1CCC(F)C(Cl)C1 + Cl → FC1CCC(F)CC1 + ClCl: reverse of the chlorination of a saturated carbon; 29.1; 28.9; -21.2
FC1CCC(F)(Cl)CC1 + Cl → FC1CCC(F)CC1 + ClCl: reverse of the chlorination of a saturated carbon; 33.1; 32.6; -23.9
FC1CCC(S)(Cl)CC1 + Cl → FC1CCC(S)CC1 + ClCl: reverse of the chlorination of a saturated carbon; 30.7; 29.7; -21.8
FC1CCC(S)C(Cl)C1 + Cl → FC1CCC(S)CC1 + ClCl: reverse of the chlorination of a saturated carbon; 30.7; 30.1; -22.0
N#CC1CCC(Cl)(C#N)CC1 + Cl → N#CC1CCC(C#N)CC1 + ClCl: reverse of the chlorination of a saturated carbon; 26.6; 26.3; -19.3
N#CC1CCC(C(N)=O)CC1 → N#CC1CCC(C#N)CC1 + O: reverse of the addition of water to the C≡N bond; 16.6; 6.5; -4.7
C#N + CC1CCC(C#N)CC1 → N#CC1CCC(C#N)CC1 + C: reverse of the exchange of groups with methane; -9.1; -8.2; 6.0
N#CC1CCC(C#N)C(Cl)C1 + Cl → N#CC1CCC(C#N)CC1 + ClCl: reverse of the chlorination of a saturated carbon; 28.5; 28.3; -20.8